Enthalpies of homolysis (calculated, gas phase, 298.15 K, from a machine-learned potential, ±0.6 kcal/mol)

CN(C)C1CCN([N+](=O)[O-])C(=O)C1:

bond: radicals formed, enthalpy of homolysis (kcal/mol)
C-H: CN(C)C1[CH]CN([N+](=O)[O-])C(=O)C1 + [H] (hydrogen atom), 100.6
C-H: CN(C)C1C[CH]N([N+](=O)[O-])C(=O)C1 + [H] (hydrogen atom), 95.5
C-H: CN(C)C1[CH]C(=O)N([N+](=O)[O-])CC1 + [H] (hydrogen atom), 95.2
C-H: [CH2]N(C)C1CCN([N+](=O)[O-])C(=O)C1 + [H] (hydrogen atom), 92.9
C-H: CN(C)[C]1CCN([N+](=O)[O-])C(=O)C1 + [H] (hydrogen atom), 92.6
C-N: C[N]C + O=C1C[CH]CCN1[N+](=O)[O-], 79.2
C-N: [CH3] (methyl radical) + C[N]C1CCN([N+](=O)[O-])C(=O)C1, 78.2
N-N: CN(C)C1CC[N]C(=O)C1 + O=[N+][O-], 45.1

CN(C)C1CCN(c2ccccc2)C(=O)C1:

C-H: CN(C)C1CCN(c2cc[c]cc2)C(=O)C1 + [H] (hydrogen atom), 113.1
C-H: CN(C)C1CCN(c2c[c]ccc2)C(=O)C1 + [H] (hydrogen atom), 112.5
C-H: CN(C)C1CCN(c2[c]cccc2)C(=O)C1 + [H] (hydrogen atom), 111.7
C-N: CN(C)C1CC[N]C(=O)C1 + [c]1ccccc1 (phenyl radical), 104.0
C-H: CN(C)C1[CH]CN(c2ccccc2)C(=O)C1 + [H] (hydrogen atom), 99.1
C-H: CN(C)C1[CH]C(=O)N(c2ccccc2)CC1 + [H] (hydrogen atom), 94.3
C-H: [CH2]N(C)C1CCN(c2ccccc2)C(=O)C1 + [H] (hydrogen atom), 93.3
C-H: CN(C)[C]1CCN(c2ccccc2)C(=O)C1 + [H] (hydrogen atom), 91.6
C-H: CN(C)C1C[CH]N(c2ccccc2)C(=O)C1 + [H] (hydrogen atom), 90.9
C-N: [CH3] (methyl radical) + C[N]C1CCN(c2ccccc2)C(=O)C1, 77.5
C-N: C[N]C + O=C1C[CH]CCN1c1ccccc1, 77.1

CN(C)C1CCNC(=O)C1:

N-H: CN(C)C1CC[N]C(=O)C1 + [H] (hydrogen atom), 107.0
C-H: CN(C)C1[CH]CNC(=O)C1 + [H] (hydrogen atom), 100.0
C-H: CN(C)C1[CH]C(=O)NCC1 + [H] (hydrogen atom), 94.7
C-H: [CH2]N(C)C1CCNC(=O)C1 + [H] (hydrogen atom), 92.0
C-H: CN(C)[C]1CCNC(=O)C1 + [H] (hydrogen atom), 91.8
C-H: CN(C)C1C[CH]NC(=O)C1 + [H] (hydrogen atom), 91.3
C-N: C[N]C + O=C1C[CH]CCN1, 77.9
C-N: [CH3] (methyl radical) + C[N]C1CCNC(=O)C1, 77.4

CN(C)N1CCC(C(=O)O)CC1=O:

O-H: CN(C)N1CCC(C([O])=O)CC1=O + [H] (hydrogen atom), 109.9
C-O: CN(C)N1CCC([C]=O)CC1=O + [OH] (hydroxyl radical), 109.7
C-H: CN(C)N1C[CH]C(C(=O)O)CC1=O + [H] (hydrogen atom), 100.2
C-H: [CH2]N(C)N1CCC(C(=O)O)CC1=O + [H] (hydrogen atom), 95.6
C-H: CN(C)N1CCC(C(=O)O)[CH]C1=O + [H] (hydrogen atom), 95.0
C-C: CN(C)N1CC[CH]CC1=O + O=[C]O, 91.3
C-H: CN(C)N1[CH]CC(C(=O)O)CC1=O + [H] (hydrogen atom), 91.2
C-H: CN(C)N1CC[C](C(=O)O)CC1=O + [H] (hydrogen atom), 90.9
C-N: [CH3] (methyl radical) + C[N]N1CCC(C(=O)O)CC1=O, 70.3
N-N: C[N]C + O=C1CC(C(=O)O)CC[N]1, 69.0

CN(C)N1CCC(C(C)(C)C)CC1=O:

C-H: [CH2]C(C)(C)C1CCN(N(C)C)C(=O)C1 + [H] (hydrogen atom), 101.6
C-H: CN(C)N1C[CH]C(C(C)(C)C)CC1=O + [H] (hydrogen atom), 99.1
C-H: CN(C)N1CC[C](C(C)(C)C)CC1=O + [H] (hydrogen atom), 97.3
C-H: [CH2]N(C)N1CCC(C(C)(C)C)CC1=O + [H] (hydrogen atom), 95.4
C-H: CN(C)N1CCC(C(C)(C)C)[CH]C1=O + [H] (hydrogen atom), 93.5
C-H: CN(C)N1[CH]CC(C(C)(C)C)CC1=O + [H] (hydrogen atom), 91.5
C-C: C[C](C)C1CCN(N(C)C)C(=O)C1 + [CH3] (methyl radical), 86.4
C-C: CN(C)N1CC[CH]CC1=O + C[C](C)C (tert-butyl radical), 84.2
C-N: [CH3] (methyl radical) + C[N]N1CCC(C(C)(C)C)CC1=O, 69.8
N-N: C[N]C + CC(C)(C)C1CC[N]C(=O)C1, 68.5

CN(C)N1CCC(C(N)=O)CC1=O:

N-H: CN(C)N1CCC(C([NH])=O)CC1=O + [H] (hydrogen atom), 112.6
C-H: CN(C)N1C[CH]C(C(N)=O)CC1=O + [H] (hydrogen atom), 100.1
C-N: CN(C)N1CCC([C]=O)CC1=O + [NH2] (amino radical), 99.6
C-H: [CH2]N(C)N1CCC(C(N)=O)CC1=O + [H] (hydrogen atom), 96.0
C-H: CN(C)N1CCC(C(N)=O)[CH]C1=O + [H] (hydrogen atom), 93.9
C-H: CN(C)N1CC[C](C(N)=O)CC1=O + [H] (hydrogen atom), 92.5
C-H: CN(C)N1[CH]CC(C(N)=O)CC1=O + [H] (hydrogen atom), 91.6
C-C: CN(C)N1CC[CH]CC1=O + N[C]=O, 86.4
C-N: [CH3] (methyl radical) + C[N]N1CCC(C(N)=O)CC1=O, 70.3
N-N: C[N]C + NC(=O)C1CC[N]C(=O)C1, 68.2

CN(C)N1CCC(C=O)CC1=O:

C-H: CN(C)N1C[CH]C(C=O)CC1=O + [H] (hydrogen atom), 99.6
C-H: [CH2]N(C)N1CCC(C=O)CC1=O + [H] (hydrogen atom), 95.5
C-H: CN(C)N1CCC(C=O)[CH]C1=O + [H] (hydrogen atom), 94.3
C-H: CN(C)N1[CH]CC(C=O)CC1=O + [H] (hydrogen atom), 91.4
C-H: CN(C)N1CCC([C]=O)CC1=O + [H] (hydrogen atom), 89.6
C-H: CN(C)N1CC[C](C=O)CC1=O + [H] (hydrogen atom), 87.0
C-C: CN(C)N1CC[CH]CC1=O + [CH]=O (formyl radical), 82.0
C-N: [CH3] (methyl radical) + C[N]N1CCC(C=O)CC1=O, 70.3
N-N: C[N]C + O=CC1CC[N]C(=O)C1, 68.9

CN(C)N1CCC(O)CC1=O:

O-H: CN(C)N1CCC([O])CC1=O + [H] (hydrogen atom), 106.9
C-H: CN(C)N1C[CH]C(O)CC1=O + [H] (hydrogen atom), 100.8
C-H: CN(C)N1CCC(O)[CH]C1=O + [H] (hydrogen atom), 96.4
C-O: CN(C)N1CC[CH]CC1=O + [OH] (hydroxyl radical), 96.0
C-H: [CH2]N(C)N1CCC(O)CC1=O + [H] (hydrogen atom), 96.0
C-H: CN(C)N1CC[C](O)CC1=O + [H] (hydrogen atom), 95.1
C-H: CN(C)N1[CH]CC(O)CC1=O + [H] (hydrogen atom), 92.0
C-N: [CH3] (methyl radical) + C[N]N1CCC(O)CC1=O, 70.4
N-N: C[N]C + O=C1CC(O)CC[N]1, 68.3